## Proton affinities of COC(=O)COC(=O)NCN (computed, gas phase, 298.15 K, machine-learned potential, ±0.5 kcal/mol)

ion formed	atom	proton affinity (kcal/mol)
COC(=O)COC(=O)NC[NH3+]	N	226.6
COC(=O)COC(=[OH+])NCN	O	219.8